## Calculated geometry and vibrations (gas phase, Å, at the energy minimum)

### CC(=O)OC[C@@H](Oc1ccccc1)C(=O)O, C11H12O5

Vibrational wavenumbers, cm⁻¹: 33, 46, 51, 60, 94, 94, 108, 129, 182, 213, 272, 306, 319, 365, 416, 428, 468, 482, 539, 590, 606, 622, 632, 673, 696, 702, 727, 772, 826, 838, 862, 910, 933, 964, 983, 1003, 1013, 1019, 1046, 1074, 1089, 1097, 1110, 1138, 1172, 1193, 1232, 1250, 1268, 1298, 1308, 1320, 1352, 1385, 1405, 1407, 1425, 1478, 1485, 1487, 1490, 1531, 1639, 1647, 1801, 1847, 3056, 3095, 3111, 3136, 3163, 3181, 3188, 3195, 3206, 3212, 3216, 3704
Zero-point energy: 137.8 kcal/mol
Entropy at 298.15 K (vibrations below 60 cm^-1 counted as 60): 520.9 J/(mol K)
Rotational constants (GHz): 0.776, 0.430, 0.328

28
C11H12O5
C -1.414 -1.893 1.596
C -1.768 -1.145 0.350
O -2.613 -0.293 0.250
O -0.974 -1.521 -0.677
C -1.150 -0.796 -1.895
C -0.562 0.602 -1.782
O 0.796 0.552 -1.358
C 1.056 0.536 -0.001
C 2.075 -0.309 0.421
C 2.430 -0.339 1.763
C 1.763 0.463 2.685
C 0.745 1.303 2.250
C 0.389 1.352 0.905
C -0.613 1.283 -3.144
O -1.613 1.296 -3.804
O 0.523 1.864 -3.538
H -0.459 -1.513 1.960
H -2.180 -1.731 2.346
H -1.296 -2.953 1.385
H -0.612 -1.371 -2.644
H -2.202 -0.722 -2.158
H -1.168 1.194 -1.099
H 2.570 -0.935 -0.307
H 3.223 -0.996 2.089
H 2.036 0.435 3.729
H 0.225 1.936 2.955
H -0.396 2.020 0.584
H 1.189 1.681 -2.858

### CC(C(=O)O)C(=O)O, C4H6O4

Vibrational wavenumbers, cm⁻¹: 41, 83, 229, 232, 253, 268, 391, 417, 616, 633, 700, 735, 777, 806, 822, 907, 1018, 1092, 1119, 1177, 1280, 1299, 1311, 1405, 1429, 1460, 1511, 1511, 1780, 1841, 3054, 3114, 3140, 3155, 3549, 3758
Zero-point energy: 67.1 kcal/mol
Entropy at 298.15 K (vibrations below 60 cm^-1 counted as 60): 369.3 J/(mol K)
Rotational constants (GHz): 3.344, 1.605, 1.292

14
C4H6O4
C 1.224 0.864 0.038
C -0.210 0.364 0.292
C -0.725 -0.266 -0.973
O -0.679 -1.446 -1.245
O -1.215 0.642 -1.820
C -0.195 -0.542 1.522
O -0.155 -0.059 2.619
O -0.164 -1.860 1.326
H 1.232 1.587 -0.774
H 1.593 1.339 0.943
H 1.880 0.034 -0.218
H -0.838 1.217 0.536
H -1.481 0.170 -2.621
H -0.267 -2.043 0.374

### C[C@@H](C(=O)O)C(C)(C)C, C7H14O2

Vibrational wavenumbers, cm⁻¹: 53, 72, 176, 212, 223, 260, 272, 286, 299, 325, 342, 391, 406, 423, 531, 624, 657, 717, 806, 834, 908, 953, 955, 965, 1010, 1035, 1070, 1118, 1119, 1164, 1242, 1264, 1280, 1311, 1355, 1402, 1407, 1414, 1422, 1434, 1486, 1492, 1494, 1502, 1511, 1515, 1524, 1528, 1807, 3027, 3030, 3037, 3053, 3065, 3103, 3105, 3106, 3110, 3115, 3126, 3129, 3147, 3756
Zero-point energy: 128.0 kcal/mol
Entropy at 298.15 K (vibrations below 60 cm^-1 counted as 60): 414.7 J/(mol K)
Rotational constants (GHz): 2.202, 1.284, 1.155

23
C7H14O2
C -0.885 1.204 -1.443
C -0.106 0.916 -0.162
C -0.969 1.297 1.017
O -2.103 0.934 1.204
O -0.331 2.116 1.881
C 0.390 -0.551 -0.028
C 1.498 -0.785 -1.054
C -0.734 -1.559 -0.258
C 0.975 -0.763 1.369
H -0.318 0.903 -2.321
H -1.837 0.677 -1.439
H -1.093 2.270 -1.528
H 0.779 1.552 -0.123
H -0.958 2.291 2.595
H 1.135 -0.684 -2.076
H 2.320 -0.082 -0.909
H 1.895 -1.795 -0.944
H -1.117 -1.505 -1.277
H -0.351 -2.569 -0.102
H -1.563 -1.395 0.428
H 1.420 -1.756 1.439
H 0.207 -0.690 2.139
H 1.748 -0.025 1.589

### C[C@@H](C(=O)O)C(F)(F)F, C4H5F3O2

Vibrational wavenumbers, cm⁻¹: 30, 66, 151, 215, 232, 259, 341, 359, 461, 536, 549, 610, 645, 677, 770, 830, 881, 1026, 1099, 1122, 1153, 1206, 1226, 1299, 1312, 1384, 1422, 1426, 1508, 1513, 1827, 3067, 3108, 3148, 3162, 3764
Zero-point energy: 60.6 kcal/mol
Entropy at 298.15 K (vibrations below 60 cm^-1 counted as 60): 388.9 J/(mol K)
Rotational constants (GHz): 2.395, 1.339, 1.163

14
C4H5F3O2
C 1.198 -0.212 -0.996
C -0.116 -0.294 -0.231
C 0.136 -0.353 1.265
O 0.987 0.267 1.840
O -0.708 -1.202 1.877
C -1.001 0.898 -0.547
F -2.127 0.878 0.173
F -1.352 0.889 -1.837
F -0.393 2.059 -0.305
H 1.782 -1.113 -0.822
H 1.776 0.642 -0.656
H 1.009 -0.121 -2.062
H -0.692 -1.171 -0.517
H -0.498 -1.167 2.819